# Conformers, computed (isolated molecules, atoms numbered as in the SMILES, hydrogens last, from a machine-learned potential, ±0.1 kcal/mol)

## CC/C(=C/C(C)(C)[C@H]1C[C@@](CCO)(C(C)C)CO1)c1ccccc1

conformer: shape | energy above the lowest (kcal/mol)
- 1: C1-C2-C3-C4 -115°; C3-C4-C5-C6 -14°; C4-C5-C8-C9 -64°; C9-C10-C11-C12 -51°; C10-C11-C12-O13 -70°; hydrogen bond O13-H···O18 1.88 Å | 0.00
- 2: C1-C2-C3-C4 114°; C3-C4-C5-C6 -11°; C4-C5-C8-C9 -65°; C9-C10-C11-C12 -83°; C10-C11-C12-O13 61°; hydrogen bond O13-H···O18 1.97 Å | 2.90
- 3: C1-C2-C3-C4 0°; C3-C4-C5-C6 134°; C4-C5-C8-C9 62°; C9-C10-C11-C12 -49°; C10-C11-C12-O13 -72°; hydrogen bond O13-H···O18 1.85 Å | 3.03
- 4: C1-C2-C3-C4 0°; C3-C4-C5-C6 -160°; C4-C5-C8-C9 53°; C9-C10-C11-C12 -47°; C10-C11-C12-O13 -71°; hydrogen bond O13-H···O18 1.85 Å | 4.07
- 5: C1-C2-C3-C4 113°; C3-C4-C5-C6 -37°; C4-C5-C8-C9 52°; C9-C10-C11-C12 71°; C10-C11-C12-O13 -177° | 5.60

## CC/C(=C\C(C)(C)[C@H]1C[C@](CCO)(C(C)C)CO1)c1ccccc1

- 1: C1-C2-C3-C4 -94°; C3-C4-C5-C6 -143°; C4-C5-C8-C9 54°; C9-C10-C11-C12 53°; C10-C11-C12-O13 65°; hydrogen bond O13-H···O18 1.94 Å | 0.00
- 2: C1-C2-C3-C4 -86°; C3-C4-C5-C6 -125°; C4-C5-C8-C9 -63°; C9-C10-C11-C12 61°; C10-C11-C12-O13 -179° | 0.53
- 3: C1-C2-C3-C4 -110°; C3-C4-C5-C6 146°; C4-C5-C8-C9 63°; C9-C10-C11-C12 48°; C10-C11-C12-O13 61°; hydrogen bond O13-H···O18 1.94 Å | 0.82
- 4: C1-C2-C3-C4 -106°; C3-C4-C5-C6 160°; C4-C5-C8-C9 -56°; C9-C10-C11-C12 175°; C10-C11-C12-O13 -174° | 1.40
- 5: C1-C2-C3-C4 -116°; C3-C4-C5-C6 -179°; C4-C5-C8-C9 55°; C9-C10-C11-C12 -65°; C10-C11-C12-O13 -80° | 2.61